Distorted molecules: calculated positions (Å) and forces (eV/Å, ±0.009); atoms in the order of the SMILES, hydrogens last

CS[C@H]1NC(=O)[C@@H]1C(C)C

Energy above the relaxed shape: 0.480 eV

{"atoms": ["C", "S", "C", "N", "C", "O", "C", "C", "C", "C", "H", "H", "H", "H", "H", "H", "H", "H", "H", "H", "H", "H", "H"],
 "positions": [[0.993, -2.495, -1.633], [-0.428, -2.673, -0.534], [-0.092, -1.3, 0.597], [1.162, -1.311, 1.288], [1.532, -0.036, 0.952], [2.445, 0.675, 1.238], [0.242, 0.144, 0.058], [-0.703, 1.253, 0.477], [-0.106, 2.581, 0.135], [-2.068, 1.062, -0.13], [1.924, -2.517, -0.992], [0.921, -1.676, -2.286], [1.043, -3.433, -2.247], [-0.977, -1.324, 1.321], [1.567, -1.941, 1.984], [0.384, 0.126, -0.951], [-0.854, 1.196, 1.556], [-0.738, 3.411, 0.471], [0.909, 2.689, 0.627], [0.07, 2.688, -0.903], [-1.968, 1.064, -1.265], [-2.493, 0.088, 0.043], [-2.737, 1.841, 0.109]],
 "forces": [[1.071, -2.551, 1.066], [0.167, 0.373, -0.095], [-1.952, -0.116, 0.766], [1.151, -0.109, 0.684], [-1.109, 0.152, -1.15], [0.684, 0.226, 0.42], [-0.234, -1.15, 3.571], [-0.231, -0.504, 0.445], [1.364, 0.855, 1.595], [0.844, -0.804, -2.797], [-0.917, 0.413, -0.865], [0.032, 1.153, -0.626], [-0.185, 0.845, 0.521], [0.982, 0.128, -0.983], [-0.398, 0.33, -0.494], [0.656, 0.16, -2.774], [0.281, -0.01, 0.238], [0.093, -0.154, -0.067], [-1.152, -0.058, -0.442], [-0.002, 0.048, -1.186], [-0.063, 0.236, 1.124], [-0.251, -0.261, 0.55], [-0.831, 0.799, 0.496]]}

C#CC/C=C\C(F)F

Energy above the relaxed shape: 1.717 eV

{"atoms": ["C", "C", "C", "C", "C", "C", "F", "F", "H", "H", "H", "H", "H", "H"],
 "positions": [[2.113, -1.039, 2.196], [1.192, -1.071, 1.395], [0.161, -1.056, 0.368], [0.467, -0.255, -0.668], [-0.174, 0.758, -1.279], [-1.5, 1.27, -0.56], [-2.565, 1.103, -1.56], [-1.518, 2.658, -0.512], [2.927, -0.985, 2.95], [-0.029, -2.133, 0.152], [-0.773, -0.818, 0.827], [1.411, -0.431, -1.255], [0.104, 1.314, -2.141], [-1.86, 0.886, 0.233]],
 "forces": [[0.01, 0.078, 0.154], [1.7, 0.193, 1.466], [-1.643, -4.371, 4.895], [3.215, 3.881, -7.754], [-3.116, -0.077, 4.081], [1.691, 4.114, -10.366], [1.265, -0.625, 1.422], [0.757, -1.145, 0.907], [-1.241, -0.131, -1.155], [0.369, 0.58, -0.636], [-0.696, 0.506, 0.51], [-0.684, -0.453, 0.994], [0.359, 0.151, -0.375], [-1.987, -2.699, 5.856]]}